Relaxed molecules, calculated positions (Å). Atoms in the order of the SMILES, hydrogens last

CC#CC[C@@H](OC(C)=O)c1ccncc1:

atom x y z
C1 0.184 -2.236 3.921
C2 0.691 -1.357 2.872
C3 1.114 -0.641 2.000
C4 1.575 0.222 0.916
C5 0.404 0.824 0.143
O6 1.010 1.655 -0.863
C7 0.196 2.586 -1.410
C8 0.908 3.348 -2.485
O9 -0.943 2.755 -1.062
C10 -0.467 -0.225 -0.492
C11 -0.020 -0.963 -1.584
C12 -0.844 -1.950 -2.108
N13 -2.054 -2.243 -1.625
C14 -2.473 -1.525 -0.580
C15 -1.726 -0.516 0.014
H16 -0.860 -2.483 3.741
H17 0.751 -3.164 3.951
H18 0.257 -1.760 4.898
H19 2.182 1.038 1.308
H20 2.198 -0.347 0.222
H21 -0.200 1.447 0.800
H22 0.245 4.104 -2.890
H23 1.806 3.810 -2.080
H24 1.215 2.661 -3.271
H25 0.950 -0.773 -2.025
H26 -0.517 -2.536 -2.957
H27 -3.458 -1.767 -0.202
H28 -2.125 0.039 0.852

C5 [C@@H]: H21, O6, C10 clockwise seen from C4

[SiH3][C@@H]1OCOO1:

atom x y z
Si1 -0.417 1.696 -0.869
C2 0.418 0.365 0.200
O3 0.491 -0.860 -0.526
C4 0.133 -1.854 0.421
O5 0.168 -1.226 1.678
O6 -0.402 0.076 1.304
H7 0.439 1.904 -2.049
H8 -1.747 1.208 -1.258
H9 -0.514 2.944 -0.092
H10 1.422 0.626 0.549
H11 0.876 -2.648 0.448
H12 -0.867 -2.225 0.192